## Bonds broken and formed (calculated, gas phase, 298.15 K, bond dissociation enthalpies in kcal/mol, machine-learned potential, ±0.5 kcal/mol)

N#COc1cn[nH]n1 + [H][H] → N#CO + c1cn[nH]n1
Broken: O-C in N#COc1cn[nH]n1 80.1, H-H in [H][H] 104.1
Formed: O-H in N#CO 85.9, C-H in c1cn[nH]n1 120.0
ΔH = 184.2 - 205.9 = -21.7 kcal/mol

N#COc1ncncn1 + O → Oc1ncncn1 + N#CO
Broken: C-O in N#COc1ncncn1 78.9, O-H in O 118.6
Formed: C-O in Oc1ncncn1 119.3, O-H in N#CO 85.9
ΔH = 197.5 - 205.2 = -7.7 kcal/mol

N#COc1nnns1 + Cl → Clc1nnns1 + N#CO
Broken: C-O in N#COc1nnns1 71.6, Cl-H in Cl 103.0
Formed: C-Cl in Clc1nnns1 94.2, O-H in N#CO 85.9
ΔH = 174.6 - 180.1 = -5.5 kcal/mol